Computed acidities (isolated molecules, 298.15 K, ±2 kJ/mol)

COCOC(=O)CC(=O)O

ion formed	atom	deprotonation enthalpy (kJ/mol)
COCOC(=O)[CH-]C(=O)O	C	1386
COCOC(=O)CC(=O)[O-]	O	1392

N#Cc1cccc(C(=O)CC2CC2)c1

ion formed	atom	deprotonation enthalpy (kJ/mol)
N#Cc1cccc(C(=O)[CH-]C2CC2)c1	C	1459

CC1CCC=C1CO

ion formed	atom	deprotonation enthalpy (kJ/mol)
CC1CCC=C1C[O-]	O	1563

CC(=O)OC1CC(C(N)=O)CO1

ion formed	atom	deprotonation enthalpy (kJ/mol)
CC(=O)OC1CC(C([NH-])=O)CO1	N	1467
[CH2-]C(=O)OC1CC(C(N)=O)CO1	C	1490
CC(=O)OC1C[C-](C(N)=O)CO1	C	1523